Calculated bond lengths and angles (gas phase, atoms numbered as in the SMILES, hydrogens last):

**Nc1ccc(/C=C\Br)cc1**

bond    length (Å)
N1-C2   1.392
C2:C3   1.396
C3:C4   1.384
C4:C5   1.401
C5-C6   1.461
C6=C7   1.336
C7-Br8  1.884
C5:C9   1.400
C9:C10  1.386
C10:C2  1.397

angle      value (degrees)
N1-C2-C3   120.8
N1-C2-C10  120.7
C3-C2-C10  118.4
C2-C3-C4   120.2
C3-C4-C5   121.9
C4-C5-C6   117.4
C4-C5-C9   117.4
C6-C5-C9   125.3
C5-C6-C7   133.0
C6-C7-Br8  127.3
C5-C9-C10  121.0
C9-C10-C2  121.0

**Nc1ccc(/C=C/C2CC2)cc1**

bond     length (Å)
N1-C2    1.397
C2:C3    1.398
C3:C4    1.385
C4:C5    1.400
C5-C6    1.466
C6=C7    1.339
C7-C8    1.480
C8-C9    1.511
C9-C10   1.504
C5:C11   1.397
C11:C12  1.388
C12:C2   1.394
C10-C8   1.499

angle      value (degrees)
N1-C2-C3   120.6
N1-C2-C12  120.9
C3-C2-C12  118.5
C2-C3-C4   120.7
C3-C4-C5   121.4
C4-C5-C6   123.3
C4-C5-C11  117.3
C6-C5-C11  119.4
C5-C6-C7   126.3
C6-C7-C8   125.1
C7-C8-C9   119.7
C7-C8-C10  121.8
C9-C8-C10  60.0
C8-C9-C10  59.6